Conformers of Fc1ccc([C@H]2CC[C@H]2C(F)(F)F)cc1, calculated (isolated molecules, atoms numbered as in the SMILES, hydrogens last, from a machine-learned potential, ±0.1 kcal/mol)

conformer	shape	relative energy (kcal/mol)
1	C4-C5-C6-C7 -5°; C8-C9-C10-F11 -68°	0.00
2	C4-C5-C6-C7 -17°; C8-C9-C10-F11 47°	0.56